Calculated positions (Å), a molecule relaxed and distorted. Atoms in the order of the SMILES, hydrogens last

[N-]=[N+]=CC(=O)CC(N)=O

Relaxed:
atom	x (Å)	y (Å)	z (Å)
N1	1.348	3.479	-1.295
N2	0.581	2.664	-1.192
C3	-0.249	1.651	-1.043
C4	0.336	0.433	-0.537
O5	1.525	0.344	-0.257
C6	-0.616	-0.733	-0.385
C7	-0.632	-1.361	1.006
N8	0.587	-1.598	1.542
O9	-1.681	-1.665	1.539
H10	-1.278	1.825	-1.292
H11	-0.291	-1.500	-1.089
H12	-1.639	-0.456	-0.622
H13	0.616	-1.931	2.489
H14	1.393	-1.152	1.135

8.289 eV higher:
atom	x (Å)	y (Å)	z (Å)
N1	1.348	3.479	-1.295
N2	0.352	2.419	-1.162
C3	-0.249	1.651	-1.043
C4	0.336	0.433	-0.537
O5	1.525	0.344	-0.257
C6	-0.616	-0.733	-0.385
C7	-0.632	-1.361	1.006
N8	0.587	-1.598	1.542
O9	-1.681	-1.665	1.539
H10	-1.278	1.825	-1.292
H11	-0.291	-1.500	-1.089
H12	-1.639	-0.456	-0.622
H13	0.616	-1.931	2.489
H14	1.393	-1.152	1.135